Conformers, computed (isolated molecules, atoms numbered as in the SMILES, hydrogens last, ±0.1 kcal/mol)

S/N=C/C=C/c1ccncc1

| conformer | shape | energy above the lowest (kcal/mol) |
| --- | --- | --- |
| 1 | H12-S1-N2-C3 -180°; N2-C3-C4-C5 -180°; C4-C5-C6-C7 179° | 0.00 |
| 2 | H12-S1-N2-C3 -178°; N2-C3-C4-C5 4°; C4-C5-C6-C7 7° | 2.80 |

S/N=C/C=C\c1ccncc1

| conformer | shape | energy above the lowest (kcal/mol) |
| --- | --- | --- |
| 1 | H12-S1-N2-C3 180°; N2-C3-C4-C5 176°; C4-C5-C6-C7 140° | 0.00 |
| 2 | H12-S1-N2-C3 179°; N2-C3-C4-C5 -29°; C4-C5-C6-C7 140° | 4.46 |
| 3 | H12-S1-N2-C3 -179°; N2-C3-C4-C5 27°; C4-C5-C6-C7 40° | 4.47 |

O=S(=O)(c1ccccc1)[C@@H]1CC[C@H](F)N1

| conformer | shape | energy above the lowest (kcal/mol) |
| --- | --- | --- |
| 1 | O1-S2-C4-C5 21°; O1-S2-C10-C11 -69° | 0.00 |
| 2 | O1-S2-C4-C5 23°; O1-S2-C10-C11 46° | 0.96 |
| 3 | O1-S2-C4-C5 159°; O1-S2-C10-C11 34° | 1.36 |
| 4 | O1-S2-C4-C5 30°; O1-S2-C10-C11 165° | 1.94 |

CP(C)C(=N)CCF

| conformer | shape | energy above the lowest (kcal/mol) |
| --- | --- | --- |
| 1 | C1-P2-C4-N5 157°; P2-C4-C6-C7 -173°; C4-C6-C7-F8 -180° | 0.00 |
| 2 | C1-P2-C4-N5 16°; P2-C4-C6-C7 123°; C4-C6-C7-F8 -66° | 0.54 |
| 3 | C1-P2-C4-N5 134°; P2-C4-C6-C7 116°; C4-C6-C7-F8 -66° | 0.62 |
| 4 | C1-P2-C4-N5 -123°; P2-C4-C6-C7 -109°; C4-C6-C7-F8 -178° | 0.69 |
| 5 | C1-P2-C4-N5 85°; P2-C4-C6-C7 -90°; C4-C6-C7-F8 176° | 2.06 |

C=C[C@@H](C)OC/C=C/C(=C)C

| conformer | shape | energy above the lowest (kcal/mol) |
| --- | --- | --- |
| 1 | C1-C2-C3-C4 119°; C2-C3-O5-C6 71°; C3-O5-C6-C7 -179°; O5-C6-C7-C8 2°; C7-C8-C9-C10 -179° | 0.00 |
| 2 | C1-C2-C3-C4 122°; C2-C3-O5-C6 74°; C3-O5-C6-C7 81°; O5-C6-C7-C8 8°; C7-C8-C9-C10 180° | 0.01 |
| 3 | C1-C2-C3-C4 -108°; C2-C3-O5-C6 79°; C3-O5-C6-C7 -176°; O5-C6-C7-C8 126°; C7-C8-C9-C10 -180° | 0.56 |
| 4 | C1-C2-C3-C4 120°; C2-C3-O5-C6 62°; C3-O5-C6-C7 -108°; O5-C6-C7-C8 -5°; C7-C8-C9-C10 -180° | 1.22 |
| 5 | C1-C2-C3-C4 115°; C2-C3-O5-C6 62°; C3-O5-C6-C7 -100°; O5-C6-C7-C8 126°; C7-C8-C9-C10 179° | 1.33 |

Sc1cccnc1C1CC1

| conformer | shape | energy above the lowest (kcal/mol) |
| --- | --- | --- |
| 1 | H11-S1-C2-C3 -128°; N6-C7-C8-C9 -26° | 0.00 |
| 2 | H11-S1-C2-C3 -3°; N6-C7-C8-C9 -145° | 4.40 |